# Acidities of CSCC(=O)C=CO (computed, isolated molecules, 298.15 K, ±0.5 kcal/mol)

ion formed	atom	deprotonation enthalpy (kcal/mol)
CSCC(=O)C=C[O-]	O	338.3
CS[CH-]C(=O)C=CO	C	347.1